Relaxed molecules, calculated positions (Å). Atoms in no particular order

18
C6H10OS
H 1.074 1.653 1.480
H -2.372 -2.667 0.403
H -1.218 -0.317 -1.222
C 1.293 0.618 -1.087
C -1.227 -1.170 -0.553
C 1.181 -0.084 0.228
H -3.289 -1.509 -0.714
H 0.152 2.355 -0.672
H 2.176 -0.386 0.564
C 0.737 1.794 -1.386
C 0.527 0.722 1.341
C -2.356 -1.817 -0.264
H 1.864 0.092 -1.843
H 0.185 -0.827 2.431
H -0.502 0.969 1.062
S 0.342 -1.699 0.024
O 0.569 0.044 2.576
H 0.865 2.228 -2.367

Bonds of each atom but hydrogen, with their lengths:
C4: C6 1.495, C10 1.335, H13 1.084
C5: H3 1.084, C12 1.333, S16 1.753
C6: C4 1.495, H9 1.093, C11 1.522, S16 1.831
C10: C4 1.335, H8 1.080, H18 1.080
C11: H1 1.089, C6 1.522, H15 1.094, O17 1.409
C12: H2 1.081, C5 1.333, H7 1.081
S16: C5 1.753, C6 1.831
O17: C11 1.409, H14 0.963

Double bonds: C4=C10, C5=C12

SMILES: C=CS[C@@H](C=C)CO

Atoms in the order of the SMILES: C12, C5, S16, C6, C4, C10, C11, O17


19
C5H10N2O2
N -0.995 2.700 -0.715
C 0.948 -0.367 0.591
C 0.583 -1.742 1.054
H -1.399 2.330 -1.565
H -1.734 2.759 -0.028
C 0.099 1.872 -0.253
H 0.827 1.778 -1.058
H 0.028 -1.815 1.984
H -0.989 0.512 1.043
H 1.605 -0.422 -0.277
H 0.595 2.370 0.581
H 0.563 -3.822 0.721
C -0.271 0.469 0.227
N -1.016 -0.219 -0.880
O -0.410 -0.409 -1.924
O -2.182 -0.520 -0.679
H 1.479 0.174 1.379
H 1.403 -2.799 -0.569
C 0.865 -2.847 0.368

Bonds of each atom but hydrogen, with their lengths:
N1: H4 1.011, H5 1.011, C6 1.448
C2: C3 1.496, H10 1.090, C13 1.522, H17 1.093
C3: C2 1.496, H8 1.085, C19 1.331
C6: N1 1.448, H7 1.089, H11 1.091, C13 1.528
C13: C2 1.522, C6 1.528, H9 1.088, N14 1.501
N14: C13 1.501, O15 1.222, O16 1.221
O15: N14 1.222
O16: N14 1.221
C19: C3 1.331, H12 1.080, H18 1.082

Double bonds: C3=C19, N14=O16

SMILES: C=CC[C@@H](CN)[N+](=O)[O-]

Atoms in the order of the SMILES: C19, C3, C2, C13, C6, N1, N14, O16, O15


29
C11H16OSi
H 1.496 1.530 -0.538
C 1.144 -0.957 2.659
H -1.954 1.093 -3.764
H 0.999 -2.002 2.936
C -0.485 -1.410 -2.048
H -0.955 0.000 -4.713
H -2.218 1.580 2.491
H -0.784 -0.336 3.467
C -0.219 -0.284 2.530
C -0.131 1.173 2.147
C -0.631 -0.136 -2.597
H -2.331 -0.632 -3.818
H -1.722 1.530 0.803
H 1.710 -0.490 3.466
C -1.520 0.095 -3.785
H -0.840 -0.784 1.782
C 1.106 -0.581 -0.401
Si 2.190 -0.886 1.088
H -1.287 2.937 1.793
C 0.370 -1.628 -0.973
O 0.936 1.749 2.092
H -0.001 1.909 -2.446
C 0.098 0.912 -2.035
H 2.836 -2.209 0.911
H 0.468 -2.632 -0.579
C -1.424 1.860 1.800
C 0.951 0.694 -0.958
H 3.241 0.143 1.161
H -1.041 -2.238 -2.469

Bonds of each atom but hydrogen, with their lengths:
C2: H4 1.091, C9 1.526, H14 1.091, Si18 1.889
C5: C11 1.395, C20 1.391, H29 1.083
C9: C2 1.526, H8 1.095, C10 1.509, H16 1.093
C10: C9 1.509, O21 1.214, C26 1.505
C11: C5 1.395, C15 1.502, C23 1.395
C15: H3 1.088, H6 1.091, C11 1.502, H12 1.090
C17: Si18 1.867, C20 1.402, C27 1.400
Si18: C2 1.889, C17 1.867, H24 1.483, H28 1.473
C20: C5 1.391, C17 1.402, H25 1.083
O21: C10 1.214
C23: C11 1.395, H22 1.083, C27 1.391
C26: H7 1.089, C10 1.505, H13 1.092, H19 1.086
C27: H1 1.083, C17 1.400, C23 1.391

Double bond: C10=O21
Aromatic bonds: C5:C11, C5:C20, C11:C23, C17:C20, C17:C27, C23:C27

SMILES: CC(=O)CC[SiH2]c1ccc(C)cc1

Atoms in the order of the SMILES: C26, C10, O21, C9, C2, Si18, C17, C20, C5, C11, C15, C23, C27


14
C5H7NS
H 1.432 1.284 -1.910
N -0.208 0.532 0.925
C 0.965 0.682 -1.146
H 0.419 -2.570 -0.254
H -0.831 -1.356 1.506
S -1.077 1.336 2.119
C 0.341 -1.493 -0.297
H -2.249 1.519 1.468
H 0.319 2.352 0.025
H -1.647 -0.746 0.062
C -0.673 -0.811 0.578
C 0.350 1.282 -0.109
C 1.076 -0.766 -1.149
H 1.780 -1.243 -1.816

Bonds of each atom but hydrogen, with their lengths:
N2: S6 1.681, C11 1.463, C12 1.394
C3: H1 1.079, C12 1.347, C13 1.452
S6: N2 1.681, H8 1.353
C7: H4 1.081, C11 1.503, C13 1.340
C11: N2 1.463, H5 1.088, C7 1.503, H10 1.104
C12: N2 1.394, C3 1.347, H9 1.079
C13: C3 1.452, C7 1.340, H14 1.081

Double bonds: C3=C12, C7=C13

SMILES: SN1C=CC=CC1

Atoms in the order of the SMILES: S6, N2, C12, C3, C13, C7, C11


31
C11H16O3S
H 0.760 1.794 -3.782
C 3.839 1.867 -0.976
H -1.211 -3.422 4.659
H -1.108 1.298 1.103
H 0.326 -0.156 -2.626
H 3.899 1.240 -0.090
C -1.418 -1.582 -0.626
C -1.400 -2.481 0.425
C -1.177 -0.655 1.980
H 1.208 0.682 -0.406
O -0.076 1.768 -3.305
H -1.085 -0.271 2.985
C -1.281 -2.021 1.737
H -2.016 -1.879 4.301
C -1.196 0.236 0.908
C -1.298 0.764 -1.553
H 4.823 1.940 -1.432
H -1.483 -3.546 0.255
H -1.556 1.766 -1.207
C 1.165 1.305 -1.297
H -1.520 -1.953 -1.638
S 2.743 1.127 -2.197
O -1.277 -2.977 2.704
C 0.059 0.833 -2.240
H 3.482 2.858 -0.712
H 0.638 3.105 -1.646
H -2.032 0.481 -2.309
O 0.931 2.618 -0.866
H -0.241 -2.002 4.214
C -1.180 -2.530 4.041
C -1.318 -0.204 -0.404

Bonds of each atom but hydrogen, with their lengths:
C2: H6 1.087, H17 1.087, S22 1.800, H25 1.086
C7: C8 1.383, H21 1.083, C31 1.399
C8: C7 1.383, C13 1.395, H18 1.082
C9: H12 1.080, C13 1.391, C15 1.394
O11: H1 0.963, C24 1.424
C13: C8 1.395, C9 1.391, O23 1.360
C15: H4 1.083, C9 1.394, C31 1.389
C16: H19 1.091, C24 1.523, H27 1.091, C31 1.503
C20: H10 1.088, S22 1.825, C24 1.528, O28 1.402
S22: C2 1.800, C20 1.825
O23: C13 1.360, C30 1.413
C24: H5 1.095, O11 1.424, C16 1.523, C20 1.528
O28: C20 1.402, H26 0.965
C30: H3 1.086, H14 1.091, O23 1.413, H29 1.091
C31: C7 1.399, C15 1.389, C16 1.503

Aromatic bonds: C7:C8, C7:C31, C8:C13, C9:C13, C9:C15, C15:C31

SMILES: COc1ccc(C[C@@H](O)[C@H](O)SC)cc1

Atoms in the order of the SMILES: C30, O23, C13, C8, C7, C31, C16, C24, O11, C20, O28, S22, C2, C15, C9


32
C11H19NSi
Si -1.185 1.190 -0.674
C -0.579 1.783 0.991
C -1.668 2.676 -1.702
H -0.034 -2.277 3.308
H 2.037 -1.105 3.989
H -2.457 -0.769 0.185
H -3.500 0.637 0.001
C 1.744 -1.129 2.949
H -0.366 -1.763 -1.263
H -0.704 -2.319 0.930
C 2.157 -0.538 0.648
H -2.052 2.377 -2.679
H -3.030 -0.300 -1.417
C 0.531 -1.136 -1.185
C -2.678 0.084 -0.457
H -2.444 3.261 -1.205
C 2.535 -0.512 1.983
H 3.448 -0.010 2.274
C 0.579 -1.784 2.567
H 1.071 0.893 -1.615
H 1.338 -1.605 -3.005
C 0.977 -1.174 0.258
H 1.849 -2.583 -1.803
H 0.308 2.410 0.878
N 1.623 -1.623 -2.034
H -0.319 0.955 1.651
H -0.157 0.241 -2.677
H -1.350 2.382 1.482
C 0.204 -1.808 1.225
C 0.163 0.282 -1.628
H -0.813 3.333 -1.868
H 2.774 -0.069 -0.107

Bonds of each atom but hydrogen, with their lengths:
Si1: C2 1.868, C3 1.870, C15 1.871, C30 1.885
C2: Si1 1.868, H24 1.092, H26 1.090, H28 1.093
C3: Si1 1.870, H12 1.092, H16 1.092, H31 1.091
C8: H5 1.081, C17 1.393, C19 1.390
C11: C17 1.388, C22 1.396, H32 1.082
C14: H9 1.097, C22 1.511, N25 1.466, C30 1.530
C15: Si1 1.871, H6 1.090, H7 1.091, H13 1.092
C17: C8 1.393, C11 1.388, H18 1.082
C19: H4 1.081, C8 1.390, C29 1.394
C22: C11 1.396, C14 1.511, C29 1.391
N25: C14 1.466, H21 1.012, H23 1.013
C29: H10 1.083, C19 1.394, C22 1.391
C30: Si1 1.885, C14 1.530, H20 1.095, H27 1.097

Aromatic bonds: C8:C17, C8:C19, C11:C17, C11:C22, C19:C29, C22:C29

SMILES: C[Si](C)(C)C[C@@H](N)c1ccccc1

Atoms in the order of the SMILES: C2, Si1, C3, C15, C30, C14, N25, C22, C29, C19, C8, C17, C11


32
C15H15FO
H 0.397 -4.396 -1.776
H 1.281 0.987 1.010
H 2.696 -2.158 2.239
C -0.419 -0.609 2.088
H -3.278 1.009 -2.081
H 0.022 -2.758 -2.320
H 0.844 3.391 0.385
C 0.290 2.859 1.150
C 1.404 -2.413 0.550
H -1.176 -0.906 2.813
C -0.321 1.010 -0.386
C -1.383 0.394 -2.858
H -0.867 2.997 2.898
C 0.785 -3.382 -1.856
H -2.313 1.578 0.156
C 0.492 0.512 -1.396
C -2.226 0.880 -1.871
C 1.735 -1.877 1.830
C -0.310 3.521 2.136
H 1.544 0.347 -1.204
H 1.655 -3.403 -2.511
H 0.588 -0.178 -3.448
H 1.276 -0.694 3.493
C 0.253 1.369 0.971
O -0.506 0.810 2.027
C 0.932 -1.065 2.535
H -0.671 -1.054 1.122
C 1.138 -2.860 -0.542
F -1.905 0.091 -4.061
H -0.247 4.598 2.192
C -0.032 0.205 -2.650
C -1.682 1.193 -0.633

Bonds of each atom but hydrogen, with their lengths:
C4: H10 1.089, O25 1.423, C26 1.494, H27 1.093
C8: H7 1.084, C19 1.331, C24 1.501
C9: C18 1.427, C28 1.210
C11: C16 1.389, C24 1.517, C32 1.395
C12: C17 1.386, F29 1.346, C31 1.380
C14: H1 1.089, H6 1.089, H21 1.089, C28 1.457
C16: C11 1.389, H20 1.082, C31 1.393
C17: H5 1.080, C12 1.386, C32 1.388
C18: H3 1.082, C9 1.427, C26 1.342
C19: C8 1.331, H13 1.080, H30 1.080
C24: H2 1.097, C8 1.501, C11 1.517, O25 1.416
O25: C4 1.423, C24 1.416
C26: C4 1.494, C18 1.342, H23 1.083
C28: C9 1.210, C14 1.457
F29: C12 1.346
C31: C12 1.380, C16 1.393, H22 1.081
C32: C11 1.395, H15 1.081, C17 1.388

Double bonds: C8=C19, C18=C26
Triple bond: C9#C28
Aromatic bonds: C11:C16, C11:C32, C12:C17, C12:C31, C16:C31, C17:C32

SMILES: C=C[C@@H](OC/C=C\C#CC)c1ccc(F)cc1

Atoms in the order of the SMILES: C19, C8, C24, O25, C4, C26, C18, C9, C28, C14, C11, C16, C31, C12, F29, C17, C32


18
C5H8O4S
H 0.583 -1.730 -2.876
H -1.453 -2.102 -1.450
H 2.303 0.179 1.877
C -1.651 -0.020 -0.768
O -1.293 -0.755 -3.079
C -1.164 -1.087 -1.701
C 0.022 -0.874 -2.524
S 1.483 2.090 3.070
C -0.003 0.201 0.873
H -1.303 0.956 -1.098
C 1.525 0.354 2.612
H -2.736 -0.028 -0.705
O 0.280 -0.153 2.127
O 0.711 0.849 0.150
H 1.719 -0.207 3.519
H 1.616 2.557 1.824
H 0.564 0.057 -2.421
O -1.203 -0.283 0.572

Bonds of each atom but hydrogen, with their lengths:
C4: C6 1.499, H10 1.087, H12 1.087, O18 1.437
O5: C6 1.423, C7 1.432
C6: H2 1.085, C4 1.499, O5 1.423, C7 1.459
C7: H1 1.082, O5 1.432, C6 1.459, H17 1.082
S8: C11 1.796, H16 1.337
C9: O13 1.333, O14 1.205, O18 1.328
C11: H3 1.084, S8 1.796, O13 1.429, H15 1.084
O13: C9 1.333, C11 1.429
O14: C9 1.205
O18: C4 1.437, C9 1.328

Double bond: C9=O14

SMILES: O=C(OCS)OC[C@@H]1CO1

Atoms in the order of the SMILES: O14, C9, O13, C11, S8, O18, C4, C6, C7, O5